Computed effects of one substituent (gas phase, 298.15 K, machine-learned potential, ±2 kJ/mol)

Bond dissociation enthalpy

substituent	molecule	product	bond dissociation enthalpy (kJ/mol)
methoxycarbonyl	COC(=O)C(O)CN	COC(=O)[CH]O + [CH2]N	295
aminomethyl	NCC(O)CN	[CH2]N + NC[CH]O	332
fluoromethyl	NCC(O)CF	[CH2]N + O[CH]CF	339
2-hydroxyethyl	NCC(O)CCO	[CH2]N + O[CH]CCO	340
H	NCCO (ethanolamine)	[CH2]N + [CH2]O	342
hydroxymethyl	NCC(O)CO	[CH2]N + O[CH]CO	343
ethyl	CCC(O)CN	CC[CH]O + [CH2]N	345
chloro	NCC(O)Cl	[CH2]N + O[CH]Cl	354

substituent	molecule	product	bond dissociation enthalpy (kJ/mol)
4-aminophenyl	Nc1ccc(NC(=O)NCc2ccccc2)cc1	Nc1ccc([N]C(=O)NCc2ccccc2)cc1 + [H]	359
4-fluorophenyl	O=C(NCc1ccccc1)Nc1ccc(F)cc1	O=C([N]c1ccc(F)cc1)NCc1ccccc1 + [H]	380
benzyl	O=C(NCc1ccccc1)NCc1ccccc1	O=C([N]Cc1ccccc1)NCc1ccccc1 + [H]	425
allyl	C=CCNC(=O)NCc1ccccc1	C=CC[N]C(=O)NCc1ccccc1 + [H]	428
methoxymethyl	COCNC(=O)NCc1ccccc1	COC[N]C(=O)NCc1ccccc1 + [H]	435
fluoromethyl	O=C(NCF)NCc1ccccc1	O=C([N]CF)NCc1ccccc1 + [H]	437
H	NC(=O)NCc1ccccc1	[NH]C(=O)NCc1ccccc1 + [H]	450
methoxycarbonyl	COC(=O)NC(=O)NCc1ccccc1	COC(=O)[N]C(=O)NCc1ccccc1 + [H]	488

Proton affinity

substituent	molecule	product	proton affinity (kJ/mol)
acetoxy	CC(=O)OCOC(=O)CP(=O)(O)O	CC(=O)OCOC(=[OH+])CP(=O)(O)O	850
mercapto	O=C(CP(=O)(O)O)OCS	O=P(O)(O)CC(=[OH+])OCS	863
H	COC(=O)CP(=O)(O)O	COC(=[OH+])CP(=O)(O)O	867
vinyl	C=CCOC(=O)CP(=O)(O)O	C=CCOC(=[OH+])CP(=O)(O)O	873
tert-butyl	CC(C)(C)COC(=O)CP(=O)(O)O	CC(C)(C)COC(=[OH+])CP(=O)(O)O	879
cyclopropyl	O=C(CP(=O)(O)O)OCC1CC1	O=P(O)(O)CC(=[OH+])OCC1CC1	880